Tautomeric equilibria, calculated (gas phase, 298.15 K, ±3 kJ/mol)

| tautomer A | tautomer B | ΔH (A to B) (kJ/mol) | ΔG (A to B) (kJ/mol) |
| --- | --- | --- | --- |
| [O-][N+](O)=CCCC=[N+]([O-])O | O=[N+]([O-])CCCC[N+](=O)[O-] | -105.7 | -101.6 |
| O=[N+]([O-])CCCC=[N+]([O-])O | O=[N+]([O-])CCCC[N+](=O)[O-] | -47.6 | -44.5 |
| C=C(O)OCN=C(O)OCCc1ccccc1 | CC(=O)OCNC(=O)OCCc1ccccc1 | -198.1 | -198.9 |
| C=C(O)OCNC(=O)OCCc1ccccc1 | CC(=O)OCNC(=O)OCCc1ccccc1 | -119.2 | -118.9 |
| CC(=O)OCN=C(O)OCCc1ccccc1 | CC(=O)OCNC(=O)OCCc1ccccc1 | -79.5 | -78.4 |